**Dissociation curves of O=C(Br)C[SiH3] and F (hydrogen fluoride), O···H (calculated, gas phase, molecules kept rigid in the shapes that they have in contact, zero with the same shapes far apart, ±0.4 kJ/mol)**

distance (Å),energy (kJ/mol)
1.37,-5
1.57,-28
1.77,-33
1.97,-30
2.17,-26
2.47,-19
2.77,-13
3.27,-7
3.77,-4
4.77,-1
5.77,0
7.77,0